Computed effects of one substituent (isolated molecules, 298.15 K, ±3 kJ/mol)

Bond dissociation enthalpy:

substituent    molecule                          product                                   bond dissociation enthalpy (kJ/mol)
dimethylamino  CN(C)c1ccc(N[N+](=O)[O-])cc1      CN(C)c1c[c]c(N[N+](=O)[O-])cc1 + [H]      474
tert-butyl     CC(C)(C)c1ccc(N[N+](=O)[O-])cc1   CC(C)(C)c1c[c]c(N[N+](=O)[O-])cc1 + [H]   474
hydroxymethyl  O=[N+]([O-])Nc1ccc(CO)cc1         O=[N+]([O-])Nc1[c]cc(CO)cc1 + [H]         474
phenyl         O=[N+]([O-])Nc1ccc(-c2ccccc2)cc1  O=[N+]([O-])Nc1[c]cc(-c2ccccc2)cc1 + [H]  475
carbamoyl      NC(=O)c1ccc(N[N+](=O)[O-])cc1     NC(=O)c1c[c]c(N[N+](=O)[O-])cc1 + [H]     478

Loss of hydrogen from the alcohol:

substituent  molecule                product                           reaction enthalpy (kJ/mol)
2-thienyl    C#CCC(O)CC(=O)Cc1cccs1  C#CCC(=O)CC(=O)Cc1cccs1 + [H][H]  71
ethynyl      C#CCC(=O)CC(O)CC#C      C#CCC(=O)CC(=O)CC#C + [H][H]      75
acetoxy      C#CCC(O)CC(=O)COC(C)=O  C#CCC(=O)CC(=O)COC(C)=O + [H][H]  79
H            C#CCC(O)CC(C)=O         C#CCC(=O)CC(C)=O + [H][H]         79
methyl       C#CCC(O)CC(=O)CC        C#CCC(=O)CC(=O)CC + [H][H]        82